# Computed conformers (gas phase, atoms numbered as in the SMILES, hydrogens last, machine-learned potential, ±0.1 kcal/mol)

## O=C(O)C1=C[C@H](C2CC2)C1

conformer: shape | relative energy (kcal/mol)
1: O1-C2-O3-H11 0°; O1-C2-C4-C5 -180°; C5-C6-C7-C8 94° | 0.00
2: O1-C2-O3-H11 0°; O1-C2-C4-C5 -178°; C5-C6-C7-C8 -29° | 0.18
3: O1-C2-O3-H11 0°; O1-C2-C4-C5 2°; C5-C6-C7-C8 42° | 0.56
4: O1-C2-O3-H11 -180°; O1-C2-C4-C5 1°; C5-C6-C7-C8 95° | 4.74
5: O1-C2-O3-H11 -180°; O1-C2-C4-C5 2°; C5-C6-C7-C8 -29° | 4.83

## O[C@H]1C[C@H](Cl)[C@H](Br)CS1

1: H10-O1-C2-C3 -175°; O1 on C2 axial; Cl5 on C4 equatorial; Br7 on C6 axial | 0.00
2: H10-O1-C2-C3 173°; O1 on C2 equatorial; Cl5 on C4 axial; Br7 on C6 equatorial | 1.33

## O[C@H]1C[C@H](Cl)[C@@H](Br)CS1

1: H10-O1-C2-C3 -176°; O1 on C2 axial; Cl5 on C4 equatorial; Br7 on C6 equatorial | 0.00
2: H10-O1-C2-C3 174°; O1 on C2 equatorial; Cl5 on C4 axial; Br7 on C6 axial | 2.71
3: H10-O1-C2-C3 -179° | 5.32

## CC(=O)Nc1ncc(C2CC2)cn1

1: C1-C2-N4-C5 0°; C2-N4-C5-N6 1°; C7-C8-C9-C10 144° | 0.00
2: C1-C2-N4-C5 -1°; C2-N4-C5-N6 -179°; C7-C8-C9-C10 144° | 0.07
3: C1-C2-N4-C5 -179°; C2-N4-C5-N6 1°; C7-C8-C9-C10 -35° | 3.99